## Reaction thermochemistry (computed, isolated molecules, 298.15 K, from a machine-learned potential, ±0.7 kcal/mol)

| reaction | type | reaction enthalpy (kcal/mol) | ΔG (kcal/mol) |
| --- | --- | --- | --- |
| O=C(Nc1ccccc1)C(Cl)c1ccccc1 + hydrogen chloride (Cl) ⇌ O=C(Cc1ccccc1)Nc1ccccc1 + chlorine (ClCl) | reverse of the chlorination of a saturated carbon | 26.4 | 25.4 |
| aniline (Nc1ccccc1) + carboxymethylbenzene (O=C(O)Cc1ccccc1) ⇌ O=C(Cc1ccccc1)Nc1ccccc1 + water (O) | reverse of the hydrolysis of the C(=O)-N bond | -4.2 | -2.2 |
| acrylic acid (C=CC(=O)O) + 2-hydroxymethylthiophene (OCc1cccs1) ⇌ C=CC(=O)OCc1cccs1 + water (O) | reverse of the hydrolysis of the C(=O)-O bond | -4.2 | -2.2 |
| O=C(CCO)OCc1cccs1 ⇌ C=CC(=O)OCc1cccs1 + water (O) | reverse of the addition of water to the C=C bond | 10.0 | -1.2 |
| NC(=O)C1(Cl)CCN(S)CC1 + hydrogen chloride (Cl) ⇌ NC(=O)C1CCN(S)CC1 + chlorine (ClCl) | reverse of the chlorination of a saturated carbon | 31.9 | 30.4 |
| ammonia (N) + O=C(O)C1CCN(S)CC1 ⇌ NC(=O)C1CCN(S)CC1 + water (O) | reverse of the hydrolysis of the C(=O)-N bond | -0.5 | -1.1 |
| O=C(NC1CC(Cl)c2nn[nH]c21)c1cc(O)[nH]n1 + hydrogen chloride (Cl) ⇌ O=C(NC1CCc2nn[nH]c21)c1cc(O)[nH]n1 + chlorine (ClCl) | reverse of the chlorination of a saturated carbon | 28.2 | 27.5 |
| O=C(NC1CCc2nn[nH]c21)c1n[nH]c(O)c1Cl + hydrogen chloride (Cl) ⇌ O=C(NC1CCc2nn[nH]c21)c1cc(O)[nH]n1 + chlorine (ClCl) | reverse of the chlorination of the aromatic ring | 24.0 | 23.3 |
| O=[N+]([O-])c1cc(Cl)ccc1-c1ccno1 + water (O) ⇌ Clc1ccc(-c2ccno2)cc1 + nitric acid (O[N+](=O)[O-]) | reverse of the nitration of the aromatic ring with nitric acid | 22.3 | 21.0 |
| Clc1ccc(-c2ccno2)cc1Cl + hydrogen chloride (Cl) ⇌ Clc1ccc(-c2ccno2)cc1 + chlorine (ClCl) | reverse of the chlorination of the aromatic ring | 26.8 | 26.2 |
| 2-butanone (CCC(C)=O) + CC[N+](C)(C)[O-] ⇌ CC(=O)CCC[N+](C)(C)[O-] + methane (C) | reverse of the exchange of groups with methane | -6.2 | -1.8 |
| CC(O)(C#N)CCC[N+](C)(C)[O-] ⇌ CC(=O)CCC[N+](C)(C)[O-] + hydrogen cyanide (C#N) | reverse of the addition of hydrogen cyanide to the carbonyl group | 16.0 | 4.2 |